Computed enthalpies of isomers of C9H13NO2S (gas phase, 298.15 K, machine-learned potential, ±2 kJ/mol):

| isomer | enthalpy above the lowest of these (kJ/mol) |
| --- | --- |
| C=C[C@@H](S/C=C\CC(C)=O)C(N)=O | 80 |
| CC(=O)O[C@@H](CN)Cc1cccs1 | 0 |